**Computed effects of one substituent (gas phase, 298.15 K, ±0.5 kcal/mol)**

Bond dissociation enthalpy:

substituent,molecule,product,bond dissociation enthalpy (kcal/mol)
dimethylphosphino,CP(C)COC(=O)CC=O,CP(C)C[O] + O=[C]CC=O,92.8
fluoro,O=CCC(=O)OCF,O=[C]CC=O + [O]CF,94.5
bromo,O=CCC(=O)OCBr,O=[C]CC=O + [O]CBr,96.3
chloro,O=CCC(=O)OCCl,O=[C]CC=O + [O]CCl,96.4
methoxy,COCOC(=O)CC=O,COC[O] + O=[C]CC=O,96.9
acetoxy,CC(=O)OCOC(=O)CC=O,CC(=O)OC[O] + O=[C]CC=O,97.1
methylthio,CSCOC(=O)CC=O,CSC[O] + O=[C]CC=O,97.8
nitro,O=CCC(=O)OC[N+](=O)[O-],O=[C]CC=O + [O]C[N+](=O)[O-],98.8
hydroxy,O=CCC(=O)OCO,O=[C]CC=O + [O]CO,99.1
mercapto,O=CCC(=O)OCS,O=[C]CC=O + [O]CS,99.5
trifluoromethyl,O=CCC(=O)OCC(F)(F)F,O=[C]CC=O + [O]CC(F)(F)F,99.6
amino,NCOC(=O)CC=O,NC[O] + O=[C]CC=O,99.6
acetyl,CC(=O)COC(=O)CC=O,CC(=O)C[O] + O=[C]CC=O,99.8
tert-butyl,CC(C)(C)COC(=O)CC=O,CC(C)(C)C[O] + O=[C]CC=O,99.9
4-nitrophenyl,O=CCC(=O)OCc1ccc([N+](=O)[O-])cc1,O=[C]CC=O + [O]Cc1ccc([N+](=O)[O-])cc1,100.0
dimethylamino,CN(C)COC(=O)CC=O,CN(C)C[O] + O=[C]CC=O,100.1
cyano,N#CCOC(=O)CC=O,N#CC[O] + O=[C]CC=O,100.1
ethynyl,C#CCOC(=O)CC=O,C#CC[O] + O=[C]CC=O,100.1
cyclopropyl,O=CCC(=O)OCC1CC1,O=[C]CC=O + [O]CC1CC1,100.3
formyl,O=CCOC(=O)CC=O,[O]CC=O + O=[C]CC=O,100.4
vinyl,C=CCOC(=O)CC=O,C=CC[O] + O=[C]CC=O,100.5
phenyl,O=CCC(=O)OCc1ccccc1,O=[C]CC=O + [O]Cc1ccccc1,100.5
ethyl,CCCOC(=O)CC=O,CCC[O] + O=[C]CC=O,100.6
H,COC(=O)CC=O,C[O] + O=[C]CC=O,100.6
isopropyl,CC(C)COC(=O)CC=O,CC(C)C[O] + O=[C]CC=O,100.6
methyl,CCOC(=O)CC=O,CC[O] + O=[C]CC=O,100.6
carbamoyl,NC(=O)COC(=O)CC=O,NC(=O)C[O] + O=[C]CC=O,100.8
methylsulfonyl,CS(=O)(=O)COC(=O)CC=O,CS(=O)(=O)C[O] + O=[C]CC=O,100.8
acetamido,CC(=O)NCOC(=O)CC=O,CC(=O)NC[O] + O=[C]CC=O,101.0
aminomethyl,NCCOC(=O)CC=O,NCC[O] + O=[C]CC=O,101.2
carboxy,O=CCC(=O)OCC(=O)O,O=[C]CC=O + [O]CC(=O)O,101.4
benzyl,O=CCC(=O)OCCc1ccccc1,O=[C]CC=O + [O]CCc1ccccc1,101.7
hydroxymethyl,O=CCC(=O)OCCO,O=[C]CC=O + [O]CCO,101.9
methoxycarbonyl,COC(=O)COC(=O)CC=O,COC(=O)C[O] + O=[C]CC=O,102.4

substituent,molecule,product,bond dissociation enthalpy (kcal/mol)
H,CC(Cl)c1ccc(F)cc1,C[C](Cl)c1ccc(F)cc1 + [H],86.4
methyl,CCC(Cl)c1ccc(F)cc1,CC[C](Cl)c1ccc(F)cc1 + [H],86.7
2-oxopropyl,CC(=O)CCC(Cl)c1ccc(F)cc1,CC(=O)CC[C](Cl)c1ccc(F)cc1 + [H],87.7
acetamido,CC(=O)NCC(Cl)c1ccc(F)cc1,CC(=O)NC[C](Cl)c1ccc(F)cc1 + [H],87.7
2-furyl,Fc1ccc(C(Cl)Cc2ccco2)cc1,Fc1ccc([C](Cl)Cc2ccco2)cc1 + [H],88.6
hydroxy,OCC(Cl)c1ccc(F)cc1,OC[C](Cl)c1ccc(F)cc1 + [H],88.8

Deprotonation enthalpy:

substituent,molecule,product,deprotonation enthalpy (kcal/mol)
nitro,CCCNC[N+](=O)[O-],CCCN[CH-][N+](=O)[O-],355.7
formyl,CCCNCC=O,CCCN[CH-]C=O,359.6
acetyl,CCCNCC(C)=O,CCCN[CH-]C(C)=O,363.1
carboxy,CCCNCC(=O)O,CCCN[CH-]C(=O)O,367.6
methylsulfonyl,CCCNCS(C)(=O)=O,CCCN[CH-]S(C)(=O)=O,369.1
methoxycarbonyl,CCCNCC(=O)OC,CCCN[CH-]C(=O)OC,370.1
cyano,CCCNCC#N,CCCN[CH-]C#N,373.5
carbamoyl,CCCNCC(N)=O,CCCN[CH-]C(N)=O,373.7